Calculated conformers (isolated molecules, atoms numbered as in the SMILES, hydrogens last, from a machine-learned potential, ±0.4 kJ/mol)

**CC(C)[C@H]1CCCC[C@H]1SCCN[C@@]1(Cl)CSc2ccccc2C1**

conformer: shape | relative energy (kJ/mol)
1: C1-C2-C4-C5 -49°; C8-C9-S10-C11 -83°; C9-S10-C11-C12 -97°; S10-C11-C12-N13 54°; C11-C12-N13-C14 178°; C2 on C4 axial; S10 on C9 equatorial | 0.00
2: C1-C2-C4-C5 174°; C8-C9-S10-C11 -125°; C9-S10-C11-C12 179°; S10-C11-C12-N13 57°; C11-C12-N13-C14 141°; C2 on C4 equatorial; S10 on C9 axial | 0.96
3: C1-C2-C4-C5 -79°; C8-C9-S10-C11 -108°; C9-S10-C11-C12 80°; S10-C11-C12-N13 -73°; C11-C12-N13-C14 176°; C2 on C4 axial; S10 on C9 equatorial | 8.41
4: C1-C2-C4-C5 29°; C8-C9-S10-C11 42°; C9-S10-C11-C12 179°; S10-C11-C12-N13 -66°; C11-C12-N13-C14 -167°; C2 on C4 axial; S10 on C9 equatorial | 9.19
5: C1-C2-C4-C5 -75°; C8-C9-S10-C11 -102°; C9-S10-C11-C12 68°; S10-C11-C12-N13 -178°; C11-C12-N13-C14 -175°; C2 on C4 axial; S10 on C9 equatorial | 9.25

**CC(C)[C@H]1CCCC[C@@H]1SCCN[C@]1(Cl)CSc2ccccc2C1**

1: C1-C2-C4-C5 62°; C8-C9-S10-C11 73°; C9-S10-C11-C12 121°; S10-C11-C12-N13 -61°; C11-C12-N13-C14 -176°; C2 on C4 equatorial; S10 on C9 equatorial | 0.00
2: C1-C2-C4-C5 62°; C8-C9-S10-C11 56°; C9-S10-C11-C12 55°; S10-C11-C12-N13 51°; C11-C12-N13-C14 71°; C2 on C4 equatorial; S10 on C9 equatorial | 5.26
3: C1-C2-C4-C5 60°; C8-C9-S10-C11 50°; C9-S10-C11-C12 61°; S10-C11-C12-N13 180°; C11-C12-N13-C14 -173°; C2 on C4 equatorial; S10 on C9 equatorial | 9.46
4: C1-C2-C4-C5 -75°; C8-C9-S10-C11 131°; C9-S10-C11-C12 -166°; S10-C11-C12-N13 180°; C11-C12-N13-C14 172°; C2 on C4 equatorial; S10 on C9 equatorial | 12.68
5: C1-C2-C4-C5 63°; C8-C9-S10-C11 -74°; C9-S10-C11-C12 168°; S10-C11-C12-N13 179°; C11-C12-N13-C14 -175°; C2 on C4 equatorial; S10 on C9 equatorial | 17.41

**CC(C)[C@H]1CCCC[C@@H]1SCCN[C@@]1(Cl)CSc2ccccc2C1**

1: C1-C2-C4-C5 -83°; C8-C9-S10-C11 -70°; C9-S10-C11-C12 124°; S10-C11-C12-N13 -64°; C11-C12-N13-C14 -176°; C2 on C4 equatorial; S10 on C9 equatorial | 0.00
2: C1-C2-C4-C5 175°; C8-C9-S10-C11 143°; C9-S10-C11-C12 107°; S10-C11-C12-N13 -71°; C11-C12-N13-C14 165°; C2 on C4 axial; S10 on C9 axial | 0.89
3: C1-C2-C4-C5 53°; C8-C9-S10-C11 71°; C9-S10-C11-C12 164°; S10-C11-C12-N13 179°; C11-C12-N13-C14 -174°; C2 on C4 axial; S10 on C9 axial | 6.90
4: C1-C2-C4-C5 59°; C8-C9-S10-C11 156°; C9-S10-C11-C12 -97°; S10-C11-C12-N13 57°; C11-C12-N13-C14 166°; C2 on C4 axial; S10 on C9 axial | 12.03
5: C1-C2-C4-C5 -48°; C8-C9-S10-C11 157°; C9-S10-C11-C12 -172°; S10-C11-C12-N13 65°; C11-C12-N13-C14 -170°; C2 on C4 axial; S10 on C9 axial | 13.98

**CC(C)[C@H]1CCCC[C@]2(C)CCN[C@@H]12**

1: C1-C2-C4-C5 -66° | 0.00
2: C1-C2-C4-C5 9° | 2.13
3: C1-C2-C4-C5 163° | 2.45
4: C1-C2-C4-C5 167° | 5.26